Conformers of N#C[C@@H]1CCC[C@@H]([N+](=O)[O-])N1 (computed, isolated molecules, atoms numbered as in the SMILES, hydrogens last, from a machine-learned potential, ±0.4 kJ/mol)

conformer  shape                                                  relative energy (kJ/mol)
1          C6-C7-N8-O9 -49°; C2 on C3 equatorial; N8 on C7 axial  0.00
2          C6-C7-N8-O9 87°; C2 on C3 axial; N8 on C7 equatorial   17.18
3          C6-C7-N8-O9 100°; C2 on C3 equatorial; N8 on C7 axial  19.81
4          C6-C7-N8-O9 118°                                       23.19